Computed conformers (gas phase, atoms numbered as in the SMILES, hydrogens last, ±0.4 kJ/mol)

**NC/C=C\CB(O)O**

| conformer | shape | relative energy (kJ/mol) |
| --- | --- | --- |
| 1 | H9-N1-C2-C3 178°; N1-C2-C3-C4 80°; C3-C4-C5-B6 -92°; C4-C5-B6-O7 61°; C5-B6-O7-H17 -1°; hydrogen bond O7-H···N1 1.84 Å | 0.0 |
| 2 | H9-N1-C2-C3 61°; N1-C2-C3-C4 79°; C3-C4-C5-B6 -93°; C4-C5-B6-O7 -119°; C5-B6-O7-H17 0°; hydrogen bond O8-H···N1 1.86 Å | 11.8 |
| 3 | H9-N1-C2-C3 -62°; N1-C2-C3-C4 -115°; C3-C4-C5-B6 -87°; C4-C5-B6-O7 17°; C5-B6-O7-H17 -3° | 32.2 |
| 4 | H9-N1-C2-C3 -177°; N1-C2-C3-C4 -132°; C3-C4-C5-B6 -90°; C4-C5-B6-O7 -87°; C5-B6-O7-H17 176° | 42.3 |

**NC/C=C/CC(F)(F)F**

| conformer | shape | relative energy (kJ/mol) |
| --- | --- | --- |
| 1 | H10-N1-C2-C3 66°; N1-C2-C3-C4 -125°; C3-C4-C5-C6 -122°; C4-C5-C6-F7 61° | 0.0 |
| 2 | H10-N1-C2-C3 -68°; N1-C2-C3-C4 123°; C3-C4-C5-C6 -118°; C4-C5-C6-F7 -59° | 0.3 |
| 3 | H10-N1-C2-C3 -175°; N1-C2-C3-C4 5°; C3-C4-C5-C6 119°; C4-C5-C6-F7 179° | 0.3 |
| 4 | H10-N1-C2-C3 61°; N1-C2-C3-C4 -2°; C3-C4-C5-C6 -119°; C4-C5-C6-F7 62° | 0.3 |
| 5 | H10-N1-C2-C3 -64°; N1-C2-C3-C4 -118°; C3-C4-C5-C6 -118°; C4-C5-C6-F7 -179° | 0.7 |

**NC/C=C\CC(F)(F)F**

| conformer | shape | relative energy (kJ/mol) |
| --- | --- | --- |
| 1 | H10-N1-C2-C3 176°; N1-C2-C3-C4 122°; C3-C4-C5-C6 -115°; C4-C5-C6-F7 -177° | 0.0 |
| 2 | H10-N1-C2-C3 67°; N1-C2-C3-C4 -133°; C3-C4-C5-C6 -95°; C4-C5-C6-F7 -178° | 0.1 |
| 3 | H10-N1-C2-C3 -178°; N1-C2-C3-C4 15°; C3-C4-C5-C6 -107°; C4-C5-C6-F7 -57° | 2.3 |
| 4 | H10-N1-C2-C3 57°; N1-C2-C3-C4 67°; C3-C4-C5-C6 103°; C4-C5-C6-F7 56° | 2.3 |
| 5 | H10-N1-C2-C3 -172°; N1-C2-C3-C4 -63°; C3-C4-C5-C6 -121°; C4-C5-C6-F7 62° | 2.6 |

**NC/C=C/CC(F)F**

| conformer | shape | relative energy (kJ/mol) |
| --- | --- | --- |
| 1 | H9-N1-C2-C3 -174°; N1-C2-C3-C4 -123°; C3-C4-C5-C6 -117°; C4-C5-C6-F7 -62° | 0.0 |
| 2 | H9-N1-C2-C3 -175°; N1-C2-C3-C4 -122°; C3-C4-C5-C6 118°; C4-C5-C6-F7 62° | 0.1 |
| 3 | H9-N1-C2-C3 59°; N1-C2-C3-C4 -1°; C3-C4-C5-C6 -118°; C4-C5-C6-F7 -180° | 0.5 |
| 4 | H9-N1-C2-C3 64°; N1-C2-C3-C4 116°; C3-C4-C5-C6 -119°; C4-C5-C6-F7 -179° | 1.2 |
| 5 | H9-N1-C2-C3 -63°; N1-C2-C3-C4 -119°; C3-C4-C5-C6 -118°; C4-C5-C6-F7 -180° | 1.2 |

**NC/C=C\CC(F)F**

| conformer | shape | relative energy (kJ/mol) |
| --- | --- | --- |
| 1 | H9-N1-C2-C3 -60°; N1-C2-C3-C4 -66°; C3-C4-C5-C6 102°; C4-C5-C6-F7 178° | 0.0 |
| 2 | H9-N1-C2-C3 60°; N1-C2-C3-C4 106°; C3-C4-C5-C6 -97°; C4-C5-C6-F7 62° | 1.4 |
| 3 | H9-N1-C2-C3 67°; N1-C2-C3-C4 -125°; C3-C4-C5-C6 -110°; C4-C5-C6-F7 -62° | 1.6 |
| 4 | H9-N1-C2-C3 66°; N1-C2-C3-C4 -124°; C3-C4-C5-C6 122°; C4-C5-C6-F7 180° | 2.1 |
| 5 | H9-N1-C2-C3 -63°; N1-C2-C3-C4 -122°; C3-C4-C5-C6 -99°; C4-C5-C6-F7 -174° | 2.9 |

**NC/C=C/CCCO**

| conformer | shape | relative energy (kJ/mol) |
| --- | --- | --- |
| 1 | H9-N1-C2-C3 -174°; N1-C2-C3-C4 -123°; C3-C4-C5-C6 -120°; C4-C5-C6-C7 67°; C5-C6-C7-O8 -71° | 0.0 |
| 2 | H9-N1-C2-C3 53°; N1-C2-C3-C4 -116°; C3-C4-C5-C6 -120°; C4-C5-C6-C7 52°; C5-C6-C7-O8 55° | 2.0 |
| 3 | H9-N1-C2-C3 54°; N1-C2-C3-C4 -117°; C3-C4-C5-C6 -113°; C4-C5-C6-C7 67°; C5-C6-C7-O8 60° | 3.0 |
| 4 | H9-N1-C2-C3 63°; N1-C2-C3-C4 115°; C3-C4-C5-C6 -114°; C4-C5-C6-C7 67°; C5-C6-C7-O8 60° | 3.1 |
| 5 | H9-N1-C2-C3 -67°; N1-C2-C3-C4 -7°; C3-C4-C5-C6 -121°; C4-C5-C6-C7 53°; C5-C6-C7-O8 56° | 3.3 |